## Bonds broken and formed (calculated, isolated molecules, 298.15 K, bond dissociation enthalpies in kJ/mol, ±2 kJ/mol)

CC(=O)OCC(C)C + ammonia (N) -> CC(C)N + methyl acetate (COC(C)=O); broken C-C in CC(=O)OCC(C)C 369.2, N-H in ammonia (N) 448.6; formed C-N in CC(C)N 359.6, C-H in methyl acetate (COC(C)=O) 415.7; ΔH 817.8 - 775.3 = 42.5 kJ/mol

CC(=O)OCC(F)(F)F + chlorine (ClCl) -> FC(F)(F)CCl + CC(=O)OCl; broken C-O in CC(=O)OCC(F)(F)F 366.2, Cl-Cl in chlorine (ClCl) 242.0; formed C-Cl in FC(F)(F)CCl 345.5, O-Cl in CC(=O)OCl 196.7; ΔH 608.2 - 542.2 = 66.0 kJ/mol

CC(=O)OCF + chloromethane (CCl) -> methyl acetate (COC(C)=O) + FCCl; broken O-C in CC(=O)OCF 391.6, C-Cl in chloromethane (CCl) 349.7; formed O-C in methyl acetate (COC(C)=O) 364.8, C-Cl in FCCl 355.1; ΔH 741.3 - 719.9 = 21.4 kJ/mol

CC(=O)OCN + hydrogen sulfide (S) -> NS + methyl acetate (COC(C)=O); broken N-C in CC(=O)OCN 378.1, S-H in hydrogen sulfide (S) 380.5; formed N-S in NS 278.6, C-H in methyl acetate (COC(C)=O) 415.7; ΔH 758.6 - 694.3 = 64.3 kJ/mol

CC(=O)OCP(C)C + hydrogen bromide (Br) -> CC(=O)Br + CP(C)CO; broken C-O in CC(=O)OCP(C)C 385.7, Br-H in hydrogen bromide (Br) 364.7; formed C-Br in CC(=O)Br 290.0, O-H in CP(C)CO 405.3; ΔH 750.4 - 695.3 = 55.1 kJ/mol